**Calculated vibrations (isolated molecules, harmonic)**

**CS[C@H](C(=O)c1ncns1)[C@H]1CC[C@H](C)CNC1, C12H19N3OS2**

Vibrational wavenumbers, cm⁻¹: 29, 38, 47, 58, 93, 101, 120, 138, 172, 185, 196, 206, 214, 252, 254, 266, 301, 311, 343, 364, 391, 450, 476, 484, 510, 569, 582, 630, 682, 702, 732, 738, 772, 794, 799, 821, 847, 879, 888, 909, 928, 942, 964, 975, 986, 995, 1004, 1048, 1077, 1086, 1103, 1139, 1142, 1180, 1200, 1204, 1216, 1227, 1240, 1262, 1292, 1299, 1305, 1329, 1348, 1357, 1362, 1368, 1369, 1387, 1396, 1408, 1409, 1415, 1433, 1472, 1480, 1487, 1491, 1494, 1500, 1503, 1510, 1513, 1522, 1728, 2922, 2966, 3014, 3016, 3027, 3031, 3043, 3054, 3063, 3072, 3076, 3083, 3089, 3105, 3106, 3134, 3146, 3235, 3562
Zero-point energy: 8.380 eV
Entropy at 298.15 K (vibrations below 60 cm^-1 counted as 60): 579.4 J/(mol K)
Rotational constants (GHz): 0.650, 0.180, 0.162

**CS[C@H](C(=O)c1ncns1)[C@H]1CC[C@@H](C)CNC1, C12H19N3OS2**

Vibrational wavenumbers, cm⁻¹: 22, 30, 45, 51, 66, 99, 129, 149, 161, 184, 198, 205, 216, 235, 255, 286, 295, 314, 344, 356, 416, 449, 473, 494, 508, 593, 628, 637, 686, 704, 735, 738, 774, 792, 803, 827, 848, 868, 893, 898, 926, 943, 958, 977, 984, 994, 1005, 1017, 1035, 1073, 1099, 1127, 1145, 1186, 1199, 1202, 1211, 1220, 1248, 1262, 1277, 1298, 1308, 1323, 1343, 1349, 1355, 1374, 1383, 1387, 1391, 1406, 1412, 1413, 1428, 1470, 1484, 1490, 1494, 1495, 1498, 1504, 1512, 1521, 1525, 1738, 2945, 2984, 3015, 3027, 3033, 3036, 3044, 3046, 3062, 3065, 3076, 3091, 3096, 3104, 3118, 3138, 3150, 3234, 3551
Zero-point energy: 8.382 eV
Entropy at 298.15 K (vibrations below 60 cm^-1 counted as 60): 580.0 J/(mol K)
Rotational constants (GHz): 0.554, 0.216, 0.194

**CS[C@H](C(=O)c1ncns1)[C@@H]1CC[C@@H](C)CNC1, C12H19N3OS2**

Vibrational wavenumbers, cm⁻¹: 28, 33, 42, 57, 79, 110, 125, 133, 170, 187, 191, 209, 218, 226, 233, 274, 287, 307, 338, 374, 389, 408, 439, 478, 510, 564, 588, 630, 679, 698, 702, 735, 767, 791, 799, 808, 853, 882, 892, 903, 928, 940, 955, 976, 983, 990, 997, 1056, 1067, 1085, 1115, 1123, 1147, 1183, 1199, 1201, 1219, 1223, 1248, 1263, 1297, 1300, 1314, 1324, 1346, 1356, 1359, 1363, 1370, 1386, 1392, 1408, 1410, 1415, 1420, 1474, 1486, 1493, 1496, 1500, 1502, 1505, 1510, 1515, 1521, 1726, 2984, 2999, 3014, 3016, 3024, 3028, 3041, 3047, 3055, 3061, 3071, 3077, 3085, 3100, 3112, 3134, 3146, 3236, 3544
Zero-point energy: 8.369 eV
Entropy at 298.15 K (vibrations below 60 cm^-1 counted as 60): 582.6 J/(mol K)
Rotational constants (GHz): 0.729, 0.176, 0.161

**CS[C@H]([C@@H](C)NS(=O)(=O)c1ccc2ccnnc2c1)N(C)B(O)O, C13H19BN4O4S2**

Vibrational wavenumbers, cm⁻¹: 28, 34, 45, 46, 84, 86, 96, 102, 129, 138, 144, 160, 170, 177, 188, 201, 212, 241, 252, 268, 289, 297, 311, 323, 344, 368, 396, 416, 420, 441, 456, 462, 478, 479, 497, 519, 522, 556, 572, 574, 610, 647, 649, 672, 682, 742, 774, 795, 803, 813, 817, 876, 887, 892, 926, 934, 978, 980, 982, 990, 995, 999, 1000, 1023, 1044, 1059, 1097, 1117, 1123, 1143, 1152, 1161, 1166, 1184, 1197, 1206, 1242, 1257, 1274, 1293, 1298, 1328, 1357, 1373, 1379, 1391, 1400, 1415, 1421, 1425, 1461, 1463, 1468, 1472, 1488, 1492, 1496, 1500, 1507, 1528, 1548, 1579, 1624, 1661, 3032, 3043, 3045, 3050, 3067, 3087, 3128, 3131, 3140, 3148, 3153, 3186, 3191, 3202, 3213, 3216, 3524, 3840, 3891
Zero-point energy: 9.117 eV
Entropy at 298.15 K (vibrations below 60 cm^-1 counted as 60): 677.4 J/(mol K)
Rotational constants (GHz): 0.299, 0.181, 0.142

**CS[C@H](C(N)=O)n1nnc(N)n1, C4H8N6OS**

Vibrational wavenumbers, cm⁻¹: 40, 45, 61, 93, 146, 150, 176, 229, 294, 298, 314, 382, 400, 410, 445, 575, 599, 602, 689, 696, 736, 746, 775, 823, 877, 915, 980, 1003, 1029, 1099, 1121, 1131, 1214, 1231, 1242, 1361, 1368, 1386, 1396, 1475, 1484, 1487, 1588, 1636, 1665, 1782, 3049, 3133, 3142, 3152, 3557, 3586, 3696, 3708
Zero-point energy: 4.043 eV
Entropy at 298.15 K (vibrations below 60 cm^-1 counted as 60): 465.2 J/(mol K)
Rotational constants (GHz): 1.181, 0.631, 0.509

**CS[C@H]([C@H]1NC[C@H]2C[C@H](C(N)=O)N[C@@H]21)[C@@H](N)Cc1cn[nH]n1, C13H23N7OS**

Vibrational wavenumbers, cm⁻¹: 33, 43, 57, 76, 81, 88, 97, 108, 124, 132, 144, 159, 187, 204, 226, 236, 245, 249, 263, 268, 311, 336, 347, 370, 388, 403, 444, 471, 528, 550, 579, 601, 619, 635, 637, 698, 718, 736, 737, 747, 762, 766, 781, 806, 847, 859, 882, 903, 911, 952, 958, 970, 985, 989, 994, 997, 1035, 1036, 1044, 1075, 1078, 1095, 1110, 1127, 1135, 1151, 1155, 1168, 1176, 1182, 1194, 1214, 1217, 1232, 1243, 1258, 1260, 1279, 1287, 1299, 1312, 1320, 1322, 1341, 1349, 1352, 1368, 1381, 1386, 1405, 1415, 1418, 1430, 1434, 1437, 1471, 1480, 1502, 1503, 1505, 1513, 1526, 1567, 1630, 1647, 1751, 2973, 3016, 3028, 3029, 3040, 3046, 3049, 3054, 3055, 3069, 3088, 3091, 3110, 3138, 3154, 3271, 3474, 3480, 3561, 3567, 3600, 3608, 3748
Zero-point energy: 10.433 eV
Entropy at 298.15 K (vibrations below 60 cm^-1 counted as 60): 638.0 J/(mol K)
Rotational constants (GHz): 0.388, 0.210, 0.173